Electron affinities of radicals (calculated, gas phase, 298.15 K, from a machine-learned potential, ±2 kJ/mol)

radical: anion, electron affinity (kJ/mol)
CSCC[C](C)C(=O)O: CSCC[C-](C)C(=O)O, 166.1
C=CC(F)OC(=O)[CH]C#CC: C=CC(F)OC(=O)[CH-]C#CC, 211.0
C=CC=C(C=O)C[O]: C=CC=C(C=O)C[O-], 232.4
NC(=O)[CH]C(=O)NCS: NC(=O)[CH-]C(=O)NCS, 267.8
NC(=O)CC(=O)NC[S]: NC(=O)CC(=O)NC[S-], 270.1
CSCCC(C)C([O])=O: CSCCC(C)C(=O)[O-], 347.4
NC(=O)CC(=O)[N]CS: NC(=O)CC(=O)[N-]CS, 349.9
[NH]C(=O)CC(=O)NCS: [NH-]C(=O)CC(=O)NCS, 352.2